Calculated positions (Å), displacements from the relaxed shape (Å), forces (eV/Å, ±0.009) and work on the way back, half of force times distance (eV), distorted molecules. Atoms in the order of the SMILES, hydrogens last

## C#CC[C@@H](C[S@@](C)=O)OC(C)=O

24
positions, displacements, forces, work
C 2.758 -0.887 -2.381 0.002 0.108 -0.049 -9.033 -3.010 8.667 0.384
C 1.826 -1.175 -1.490 -0.044 0.165 0.100 6.796 0.849 -6.589 0.409
C 0.803 -1.752 -0.673 -0.002 -0.007 0.003 -0.108 0.096 0.978 -0.001
C 0.044 -0.390 -0.060 -0.005 0.178 0.017 2.562 -13.840 7.460 1.175
C 0.979 0.340 0.617 0.028 -0.056 -0.066 -0.757 5.994 4.584 0.330
S 1.305 -0.149 2.258 0.050 -0.020 -0.135 -0.336 -5.165 2.542 0.128
C -0.295 0.310 3.029 0.050 -0.018 -0.039 2.658 -10.379 4.944 -0.063
O 1.301 -1.811 2.315 -0.007 -0.196 -0.078 0.113 4.573 -0.320 0.436
O -0.378 0.087 -1.059 0.200 -0.032 0.118 -9.131 7.869 -10.284 1.646
C -1.614 0.812 -0.815 -0.005 -0.109 0.042 0.712 3.129 -3.805 0.252
C -2.104 1.537 -2.113 0.069 -0.045 -0.037 -8.161 -6.052 3.519 0.210
O -2.135 1.122 0.207 -0.132 0.045 -0.066 0.780 -1.618 1.032 0.122
H 3.428 -0.622 -3.033 -0.106 0.081 -0.042 3.328 1.442 -3.128 0.052
H 0.144 -2.418 -1.280 0.050 -0.035 -0.077 0.050 0.988 0.430 0.033
H 1.199 -2.378 0.142 -0.023 -0.065 -0.013 0.062 0.490 -0.137 0.016
H -0.668 -1.037 0.545 0.065 -0.084 -0.029 0.248 1.618 0.151 0.062
H 1.899 0.486 0.178 -0.027 0.022 -0.022 1.866 0.403 -1.358 0.006
H 0.428 1.449 0.819 -0.081 0.059 0.081 1.792 -2.368 -0.565 0.165
H -1.080 -0.154 2.554 0.068 -0.009 0.044 -1.648 -1.178 -0.885 0.070
H -0.301 0.091 4.297 0.038 0.106 0.198 0.306 0.109 -3.904 0.375
H -0.323 1.203 2.980 0.125 -0.208 -0.050 -0.657 11.708 -0.844 1.238
H -3.042 2.215 -1.850 -0.020 0.020 -0.054 1.854 -1.772 -0.211 0.031
H -2.467 0.781 -2.932 0.007 -0.045 -0.133 0.455 0.992 1.740 0.136
H -1.572 2.096 -2.623 -0.168 -0.098 -0.079 6.249 5.125 -4.015 0.617

Sum of the work: 7.828 eV. Energy above the relaxed shape: 7.502 eV

## C/C(=C/C(F)F)[N+](=O)[O-]

14
positions, displacements, forces, work
C 1.593 -0.889 -0.726 0.009 0.003 0.041 0.385 -0.667 -1.249 0.025
C 0.399 -0.132 -0.299 0.007 -0.017 0.030 0.999 0.951 -2.295 0.039
C -0.217 -0.210 0.836 0.008 0.029 -0.009 -1.010 -0.503 1.427 0.018
C -1.457 0.460 1.312 0.007 0.018 -0.024 -0.182 -0.998 0.602 0.017
F -2.166 -0.433 2.079 -0.019 0.027 -0.013 0.106 -0.300 -0.355 0.003
F -1.139 1.429 2.157 -0.014 -0.038 0.001 0.370 1.192 0.442 0.025
N -0.069 0.808 -1.351 0.051 -0.017 -0.012 -2.522 2.588 2.555 0.102
O 0.156 0.558 -2.494 -0.001 -0.018 0.009 0.431 -0.235 -1.170 0.003
O -0.767 1.829 -0.940 0.005 0.039 0.023 1.940 -2.525 -1.104 0.057
H 2.387 -0.213 -1.115 0.016 0.013 0.000 -0.516 -0.484 0.421 0.007
H 1.963 -1.524 0.073 0.008 -0.043 0.006 0.080 0.211 0.108 0.004
H 1.316 -1.569 -1.570 -0.011 -0.015 0.021 0.251 0.600 0.596 0.000
H 0.186 -0.944 1.499 -0.004 0.004 -0.050 0.085 -0.225 0.584 0.015
H -2.107 0.809 0.549 0.019 -0.008 -0.017 -0.416 0.396 -0.561 0.001

Sum of the work: 0.315 eV. Energy above the relaxed shape: 0.329 eV

## NCCC(O)(O)[N+](=O)[O-]

17
positions, displacements, forces, work
N -1.286 1.615 0.406 -0.009 0.014 -0.019 1.144 -1.044 2.374 0.035
C 0.172 1.463 0.240 -0.005 -0.025 0.010 -0.594 1.347 -1.220 0.021
C 0.473 0.383 -0.750 -0.018 0.020 -0.004 0.175 -1.603 -0.121 0.017
C 0.021 -1.027 -0.323 0.004 -0.005 0.017 -0.162 -0.250 -0.509 0.004
O -1.205 -1.063 0.264 0.010 0.012 0.014 0.066 -0.998 -0.047 0.006
O 0.089 -1.881 -1.403 -0.025 -0.033 0.022 0.606 4.094 -1.076 0.087
N 0.981 -1.647 0.780 -0.005 -0.010 0.041 -2.294 -2.605 -3.830 0.060
O 1.570 -0.916 1.455 -0.014 -0.032 -0.032 2.489 2.755 3.191 0.113
O 1.016 -2.874 0.787 -0.007 -0.019 0.003 0.031 0.089 0.356 0.000
H -1.696 1.984 -0.389 0.021 -0.035 -0.005 -0.936 1.003 -1.630 0.023
H -1.476 2.190 1.223 0.013 0.001 0.004 -0.146 -0.092 -0.475 0.002
H 0.599 2.397 -0.153 -0.023 -0.013 -0.002 0.130 -0.192 0.227 0.000
H 0.614 1.256 1.178 -0.014 -0.018 -0.017 0.340 -0.214 0.899 0.008
H 0.025 0.550 -1.729 0.022 -0.008 -0.025 -0.269 0.102 0.112 0.005
H 1.528 0.296 -0.943 -0.033 -0.023 -0.010 0.506 0.210 0.038 0.011
H -1.436 -0.155 0.457 0.054 -0.004 0.001 -0.673 1.088 0.342 0.020
H -0.004 -2.721 -1.091 0.012 0.029 0.013 -0.412 -3.691 1.371 0.047

Sum of the work: 0.460 eV. Energy above the relaxed shape: 0.441 eV